Computed conformers (gas phase, atoms numbered as in the SMILES, hydrogens last, ±0.1 kcal/mol)

C[S@](=O)[C@@H]1COC1=O:

{"conformer": "1", "shape": "C1-S2-C4-C5 158°", "relative_energy_kcal_per_mol": 0.00}
{"conformer": "2", "shape": "C1-S2-C4-C5 63°", "relative_energy_kcal_per_mol": 1.03}
{"conformer": "3", "shape": "C1-S2-C4-C5 -74°", "relative_energy_kcal_per_mol": 4.14}

N#CC[C@H]1COC1=O:

{"conformer": "1", "shape": "C2-C3-C4-C5 73°", "relative_energy_kcal_per_mol": 0.00}
{"conformer": "2", "shape": "C2-C3-C4-C5 -40°", "relative_energy_kcal_per_mol": 0.61}
{"conformer": "3", "shape": "C2-C3-C4-C5 -174°", "relative_energy_kcal_per_mol": 2.01}

O=C(O)[C@H]1COC1=O:

{"conformer": "1", "shape": "O1-C2-O3-H9 -3°; O1-C2-C4-C5 -6°", "relative_energy_kcal_per_mol": 0.00}
{"conformer": "2", "shape": "O1-C2-O3-H9 2°; O1-C2-C4-C5 144°", "relative_energy_kcal_per_mol": 1.04}
{"conformer": "3", "shape": "O1-C2-O3-H9 -171°; O1-C2-C4-C5 40°; hydrogen bond O3-H···O8 2.23 Å", "relative_energy_kcal_per_mol": 2.12}

O=C(O)C[C@H]1COC1=O:

{"conformer": "1", "shape": "O1-C2-O3-H10 0°; O1-C2-C4-C5 -6°; C2-C4-C5-C6 71°", "relative_energy_kcal_per_mol": 0.00}
{"conformer": "2", "shape": "O1-C2-O3-H10 -1°; O1-C2-C4-C5 2°; C2-C4-C5-C6 -51°", "relative_energy_kcal_per_mol": 1.20}
{"conformer": "3", "shape": "O1-C2-O3-H10 0°; O1-C2-C4-C5 -25°; C2-C4-C5-C6 -179°", "relative_energy_kcal_per_mol": 1.93}
{"conformer": "4", "shape": "O1-C2-O3-H10 1°; O1-C2-C4-C5 131°; C2-C4-C5-C6 -37°", "relative_energy_kcal_per_mol": 2.52}
{"conformer": "5", "shape": "O1-C2-O3-H10 -2°; O1-C2-C4-C5 142°; C2-C4-C5-C6 -167°", "relative_energy_kcal_per_mol": 2.61}

O=C1OC[C@H]1C1CCC1:

{"conformer": "1", "shape": "C4-C5-C6-C7 53°", "relative_energy_kcal_per_mol": 0.00}
{"conformer": "2", "shape": "C4-C5-C6-C7 -61°", "relative_energy_kcal_per_mol": 0.68}
{"conformer": "3", "shape": "C4-C5-C6-C7 174°", "relative_energy_kcal_per_mol": 0.77}
{"conformer": "4", "shape": "C4-C5-C6-C7 40°", "relative_energy_kcal_per_mol": 1.77}

O=C1OC[C@H]1CCl:

{"conformer": "1", "shape": "C4-C5-C6-Cl7 -74°", "relative_energy_kcal_per_mol": 0.00}
{"conformer": "2", "shape": "C4-C5-C6-Cl7 46°", "relative_energy_kcal_per_mol": 0.40}
{"conformer": "3", "shape": "C4-C5-C6-Cl7 173°", "relative_energy_kcal_per_mol": 2.21}